# Interaction energies, computed (gas phase, molecules kept rigid in the shapes that they have in contact, zero with the same shapes far apart, from a machine-learned potential, ±0.4 kJ/mol)

## N[C@@H](Cl)CO and C=C, Cl···C

distance (Å)  energy (kJ/mol)
3.15          -8
3.35          -13
3.55          -14
3.75          -14
3.95          -12
4.25          -9
4.55          -7
5.05          -4
5.55          -2
6.55          -1
7.55          0
9.55          0

## FC(F)CCl and C1CO1, Cl···C

distance (Å)  energy (kJ/mol)
3.30          -7
3.50          -18
3.70          -20
3.90          -19
4.10          -17
4.40          -13
4.70          -9
5.20          -6
5.70          -3
6.70          -1
7.70          -1
9.70          0

## CC#CO and C1CO1, H···O

distance (Å)  energy (kJ/mol)
1.34          -8
1.54          -39
1.74          -45
1.94          -42
2.14          -35
2.44          -26
2.74          -19
3.24          -11
3.74          -6
4.74          -3
5.74          -1
7.74          0

## [SiH3]C/C=C/Br and CF, Si···C

distance (Å)  energy (kJ/mol)
3.87          -10
4.07          -13
4.27          -14
4.47          -13
4.67          -13
4.97          -11
5.27          -9
5.77          -6
6.27          -5
7.27          -2
8.27          -1
10.27         0

## OCSCBr and ClC(Cl)Cl, S···Cl

distance (Å)  energy (kJ/mol)
3.21          -14
3.41          -19
3.61          -20
3.81          -20
4.01          -18
4.31          -15
4.61          -12
5.11          -8
5.61          -5
6.61          -2
7.61          -1
9.61          0

## ClC[C@@H]1CCO1 and CCl, C···Cl

distance (Å)  energy (kJ/mol)
3.23          -8
3.43          -17
3.63          -18
3.83          -17
4.03          -15
4.33          -12
4.63          -9
5.13          -5
5.63          -3
6.63          -1
7.63          -1
9.63          0